Computed geometry (gas phase, Å, at the energy minimum)

O[C@@H](c1nnon1)[C@@H]1CC[C@H]2NC[C@@H]3CCO[C@@H]3[C@H]2C1, C13H20N4O3:

40
C13H20N4O3
H 0.8572 -1.2984 2.9183
H -0.0174 0.9354 2.2962
O -1.6937 -2.9750 5.0068
C -0.3759 0.7926 -1.8957
C -0.2227 2.6739 -3.2396
C -0.3575 -1.6235 1.1414
H 1.2082 -0.3228 -2.8897
H 0.2827 3.6171 -3.0332
H 0.2479 1.0479 -4.6046
H 3.0603 1.0624 -2.1560
H -1.3097 0.7836 -0.0036
C 2.0881 1.2602 -1.7028
H -1.1122 0.1881 -2.4448
H 1.6488 2.0387 -4.1980
C 0.8361 -0.9980 1.8692
N -1.8260 -3.0176 3.6578
H 1.7507 -1.4025 1.4280
H 0.4726 -1.5578 -0.8276
C 0.9777 0.7028 -2.5962
C -0.3970 -1.1417 -0.3103
N -1.4136 -0.9562 4.3453
H -1.0554 2.8697 -3.9169
C 0.8048 1.0033 0.3173
H 1.9816 2.3463 -1.6372
C 0.7300 1.6062 -3.8030
H 2.2844 -0.2456 -0.3514
C 0.8438 0.5250 1.7634
H -0.2383 -2.7130 1.1478
H -1.2798 -1.5419 -0.8097
O -2.7770 -1.9673 1.1657
H -1.9214 -0.2849 1.8387
C -0.3853 0.3835 -0.4320
C -1.6986 -1.3503 1.8400
C -1.6570 -1.7915 3.2706
H -2.6789 -2.9200 1.2504
O -0.7222 2.1704 -1.9984
H 1.7366 0.9269 2.2421
N -1.4351 -1.6623 5.3823
H 0.6766 2.0880 0.3091
N 2.0867 0.7480 -0.3394

Rotational constants (GHz): 0.968, 0.167, 0.158

O[C@@H](c1nnsn1)[C@@H]1CCC[C@H]2CNC[C@@]21OC(F)(F)F, C11H15F3N4O2S:

36
C11H15F3N4O2S
H -0.2405 2.1983 2.4313
H 0.7748 -0.5823 3.3087
C -0.5547 1.3502 1.8211
O 1.4346 -0.5240 -2.3382
H 2.1438 0.4984 3.0373
N -0.7019 0.5281 -3.8407
N -1.0200 2.9464 -3.7946
N 2.1598 -1.2823 1.8720
C -0.9051 -2.7251 1.1675
C 0.2892 -0.6804 0.5461
C 0.5739 0.4291 -1.7422
H -0.7883 -1.1090 -1.2715
N -0.3365 2.5242 -2.7767
C 1.6175 -1.4267 0.5069
F -2.0965 -3.0266 1.6720
H 0.9177 -1.0197 -2.9810
H -2.0920 1.0252 -1.2722
H 1.3381 1.1220 0.8677
C 1.4468 -0.1806 2.5482
H 1.2173 1.1519 -1.2427
F -0.8961 -3.1172 -0.1172
C -0.1698 1.1683 -2.8172
S -1.4155 1.6582 -4.7485
C -0.4037 -0.2302 -0.7502
H 2.2458 -0.9555 -0.2471
H -2.1386 2.3955 0.7809
C -1.2351 1.8343 0.5411
F -0.0027 -3.4743 1.8005
C -1.6011 0.6616 -0.3684
H -1.2505 0.7576 2.4176
H 1.5112 -2.4729 0.2299
C 0.6460 0.5036 1.4497
O -0.7132 -1.4146 1.3270
H 3.1477 -1.0884 1.8285
H -2.3301 0.0331 0.1432
H -0.5723 2.5236 0.0111

Rotational constants (GHz): 0.528, 0.180, 0.168

O[C@@H](c1nnsn1)[C@H]1CCCCc2cc(C(F)(F)F)ccc21, C14H14F3N3OS:

36
C14H14F3N3OS
H 1.2700 -0.9976 2.0991
C 0.7627 -2.4332 -0.8478
H 3.0827 0.9661 -1.3300
F -4.2234 0.2339 2.5327
C 1.5140 -0.1139 -0.3791
C -0.8952 0.6653 0.0876
N 1.6173 -3.2046 -0.1086
C -1.9677 0.7158 0.9768
H -0.5007 2.9580 -2.4631
N -0.4943 -2.8217 -0.9126
H 2.2176 1.8831 -0.1091
H 1.1898 1.2019 -2.9037
C -0.7191 -0.4603 2.6613
C 2.0879 1.1904 -0.9445
H 1.8824 2.7213 -2.4046
H 2.2933 -0.5390 0.2616
H -2.8879 1.1906 0.6642
C -1.8884 0.1586 2.2470
H -2.0899 1.6939 -1.3123
N 1.0075 -4.2186 0.4194
C 0.3564 -0.5090 1.7855
C 1.2880 -1.1758 -1.4747
H 3.0664 -1.9266 -1.6135
H 0.5583 -0.8358 -2.2045
H 0.0122 3.0676 -0.7905
S -0.5840 -4.1662 -0.0176
H -0.6480 -0.8997 3.6453
F -3.0673 -0.7028 4.0921
C -3.0538 0.2764 3.1815
C -0.0835 2.3811 -1.6359
C 0.2944 0.0430 0.5039
H -1.0529 0.5023 -2.0456
F -3.0311 1.4351 3.8583
C 1.2921 1.8752 -2.0480
C -1.0821 1.2798 -1.2771
O 2.4763 -1.4348 -2.1938

Rotational constants (GHz): 0.348, 0.201, 0.146

O[C@@H](c1onc2c1CCO2)[C@@H]1COc2cccnc2C1, C14H14N2O4:

34
C14H14N2O4
H -0.8303 -2.1847 3.1738
O 1.9549 1.2113 0.4819
H 1.4507 3.0820 1.1729
C -0.2243 -1.4864 2.6113
O -0.0757 -3.0213 -1.4774
C 0.3200 -1.7635 -1.7041
C -1.8585 -1.4654 -0.8692
C 1.8586 -0.8184 1.6537
H -1.8573 1.3693 0.5718
C -0.8824 1.7001 0.9360
O 1.2351 0.0840 -2.1721
H -2.2213 -1.0815 0.0826
C 0.0031 0.3714 -1.6790
C -1.3051 -2.9057 -0.6980
O 0.3624 2.5946 -2.5249
H 2.9029 -0.9665 1.4198
C 1.2205 0.3332 1.2093
C -0.6330 -0.7782 -1.3749
C -0.1427 0.5043 1.4696
H -0.4393 3.4528 -0.2339
H -1.0813 2.3883 1.7599
C 1.3674 2.4909 0.2560
N 1.4444 -1.3207 -2.1844
H -2.6659 -1.4333 -1.6002
H 1.5772 -2.6528 2.7374
N -0.8477 -0.3957 2.1629
H 1.1058 2.0798 -2.8512
C 1.1212 -1.7443 2.3721
C -0.3245 1.8265 -1.5567
H 1.9735 2.9538 -0.5173
H -1.0442 -3.0929 0.3424
H -1.9786 -3.6766 -1.0572
H -1.3945 1.9252 -1.7583
C -0.0912 2.4205 -0.1545

Rotational constants (GHz): 0.484, 0.422, 0.310

O[C@@H](c1onc2c1CCO2)[C@H]1COc2cccnc2C1, C14H14N2O4:

34
C14H14N2O4
N 0.8979 -0.1476 2.2100
C -0.1008 -2.0981 1.2492
C 1.7978 1.5658 -0.9954
C 1.9517 -0.8890 2.5529
O -1.7237 1.7990 -2.1061
H -1.9873 0.1831 2.0344
C -1.2343 -0.4487 -1.2948
H 1.0309 -3.9105 1.3338
H -0.9583 1.1165 0.9679
C -2.0321 -0.5280 0.0101
H 2.0736 3.4969 0.0021
H -2.9057 -2.0394 1.2685
H 1.9444 1.1445 -0.0025
H -1.6757 -0.8081 -3.1604
H 3.0716 3.3273 -1.4593
C 1.0082 -2.8621 1.5950
C 0.0682 2.9055 -1.8646
H -0.3213 -1.0443 -1.1873
N -1.1502 3.0870 -2.2805
C -2.3037 -1.9821 0.3581
H 2.9289 -2.8031 2.5579
C -0.1212 -0.7373 1.5758
O -2.0658 -0.9941 -2.3038
O 1.0905 3.7683 -1.7908
C 0.3697 1.6002 -1.4300
C 2.1156 3.0873 -1.0057
C -1.3011 0.1074 1.1881
H -2.8167 -2.4964 -0.4479
C -0.7965 0.9437 -1.6038
H 2.7494 -0.3733 3.0709
O -1.0921 -2.7195 0.5584
H 2.4239 1.0236 -1.7037
H -2.9866 -0.0283 -0.1624
C 2.0507 -2.2460 2.2661

Rotational constants (GHz): 0.547, 0.287, 0.210

O[C@@H](c1sccc1OC(F)(F)F)[C@@H]1CNCN[C@@H]2OCCCN[C@@H]12, C14H20F3N3O3S:

44
C14H20F3N3O3S
S 1.9135 -1.4433 -2.5187
C -0.0440 2.6024 -0.1272
H 1.9128 2.2163 -1.5748
C -1.0706 -1.3954 1.3662
H -0.0640 -2.6460 2.7744
C -0.1294 -0.6817 3.6263
C 0.5306 0.9098 -1.8840
H 2.8851 3.2995 1.2811
H -1.7244 -0.5193 1.3446
H 1.7243 0.0948 0.3124
H 2.7320 1.7698 0.4480
H -0.3915 1.1758 2.2062
O 1.8743 1.3400 -1.9963
C -0.7504 -1.7959 2.8045
F -3.1772 -2.1323 -3.6086
F -3.9830 -0.6657 -2.2573
H -1.6309 -2.2027 0.8920
H -1.0702 0.7907 -0.4844
C 0.4903 -0.5074 -2.3587
C 2.1679 2.5526 0.9472
H -1.6594 -2.1365 3.3087
H 1.5412 -3.7515 -3.2018
H 1.2127 2.6743 2.7676
N 0.1095 -1.1235 0.5547
H 1.2072 4.1793 0.1447
C 1.0277 -2.8360 -2.9638
C -0.3179 -2.6059 -3.0130
H -0.1103 1.5028 -2.5499
C 0.6420 0.8634 1.9971
H -1.0502 -3.3466 -3.2869
H -0.6001 2.7567 0.8033
C -0.6020 -1.2631 -2.6588
O -1.8577 -0.6622 -2.5775
H 0.8279 -1.7984 0.7727
N 1.2975 3.1931 -0.0596
F -2.8572 -2.3367 -1.4966
O 0.9901 -0.0737 3.0042
N 1.5351 1.9866 2.1065
C -2.9413 -1.4473 -2.4868
C -0.0231 1.1065 -0.4568
C 0.6785 0.2162 0.5956
H -0.5922 3.1219 -0.9150
H -0.8845 0.0857 3.8398
H 0.2313 -1.0672 4.5786

Rotational constants (GHz): 0.308, 0.172, 0.149